## Calculated enthalpies of isomers (isolated molecules, 298.15 K)

### C8H11FO3 (±0.9 kJ/mol)

| isomer | relative enthalpy (kJ/mol) |
| --- | --- |
| C=CO[C@H](/C=C\CF)CC(=O)O | 3 |
| C=CO[C@H](/C=C/CF)CC(=O)O | 0 |

### C8H9F3OS (±1 kJ/mol)

| isomer | relative enthalpy (kJ/mol) |
| --- | --- |
| C=C[C@H](S/C=C\C(C)=O)C(F)(F)F | 9 |
| C=C[C@H](S/C=C/C(C)=O)C(F)(F)F | 0 |

### C7H15NO3 (±2 kJ/mol)

| isomer | relative enthalpy (kJ/mol) |
| --- | --- |
| COOCC(=O)NCC(C)C | 256 |
| COCC(=O)O[C@H](C)CCN | 59 |
| COC[C@H](C)OC(=O)CCN | 42 |
| C[C@H](CCN)OC(=O)CCO | 0 |

### C8H16FN (±0.8 kJ/mol)

| isomer | relative enthalpy (kJ/mol) |
| --- | --- |
| C[C@H]1CCCCCN[C@H]1F | 13 |
| C[C@H]1CCCCCN[C@@H]1F | 0 |

### C6H5F3N2O (±2 kJ/mol)

| isomer | relative enthalpy (kJ/mol) |
| --- | --- |
| FC(F)(F)OCc1cncnc1 | 96 |
| COc1ncncc1C(F)(F)F | 92 |
| COc1nccc(C(F)(F)F)n1 | 89 |
| OCc1ncc(C(F)(F)F)cn1 | 89 |
| OCc1nccc(C(F)(F)F)n1 | 88 |
| N#C[C@H]1CC(=O)N(C(F)(F)F)C1 | 57 |
| NC(=O)c1cc[nH]c1C(F)(F)F | 18 |
| NC(=O)c1ccc(C(F)(F)F)[nH]1 | 0 |

### C12H11F3O (±1.1 kJ/mol)

| isomer | relative enthalpy (kJ/mol) |
| --- | --- |
| CC(=O)[C@H]1C[C@H]1c1ccc(C(F)(F)F)cc1 | 9 |
| CC(=O)[C@H]1C[C@@H]1c1ccc(C(F)(F)F)cc1 | 0 |

### C8H10O6 (±1 kJ/mol)

| isomer | relative enthalpy (kJ/mol) |
| --- | --- |
| COC(=O)[C@H]1C(=O)OC[C@H]1CC(=O)O | 4 |
| COC(=O)[C@H]1C(=O)OC[C@@H]1CC(=O)O | 0 |

### C9H12Si (±0.8 kJ/mol)

| isomer | relative enthalpy (kJ/mol) |
| --- | --- |
| Cc1cccc(/C=C\[SiH3])c1 | 9 |
| Cc1cccc(/C=C/[SiH3])c1 | 0 |